# Conformers, computed (gas phase, atoms numbered as in the SMILES, hydrogens last, from a machine-learned potential, ±0.004 eV)

## CSCC(C)(C)[C@H]1CN[C@@H](NO)[C@H]1C

conformer: shape | ΔE (eV)
- 1: C1-S2-C3-C4 -97°; S2-C3-C4-C5 179°; C3-C4-C7-C8 -173°; N9-C10-N11-O12 -67°; C10-N11-O12-H32 -124° | 0.000
- 2: C1-S2-C3-C4 -97°; S2-C3-C4-C5 -61°; C3-C4-C7-C8 69°; N9-C10-N11-O12 -54°; C10-N11-O12-H32 -122° | 0.094
- 3: C1-S2-C3-C4 180°; S2-C3-C4-C5 177°; C3-C4-C7-C8 -175°; N9-C10-N11-O12 -168°; C10-N11-O12-H32 -126° | 0.099
- 4: C1-S2-C3-C4 -96°; S2-C3-C4-C5 172°; C3-C4-C7-C8 77°; N9-C10-N11-O12 -54°; C10-N11-O12-H32 52°; hydrogen bond O12-H···N9 2.20 Å | 0.110
- 5: C1-S2-C3-C4 95°; S2-C3-C4-C5 -177°; C3-C4-C7-C8 63°; N9-C10-N11-O12 -168°; C10-N11-O12-H32 -126° | 0.112

## CSCC(C)(C)[C@H]1CN[C@@H](NO)[C@@H]1C

- 1: C1-S2-C3-C4 96°; S2-C3-C4-C5 -56°; C3-C4-C7-C8 69°; N9-C10-N11-O12 -63°; C10-N11-O12-H32 -126° | 0.000
- 2: C1-S2-C3-C4 -97°; S2-C3-C4-C5 -64°; C3-C4-C7-C8 -56°; N9-C10-N11-O12 -63°; C10-N11-O12-H32 -125° | 0.002
- 3: C1-S2-C3-C4 178°; S2-C3-C4-C5 174°; C3-C4-C7-C8 177°; N9-C10-N11-O12 -51°; C10-N11-O12-H32 39°; hydrogen bond O12-H···N9 2.08 Å | 0.004
- 4: C1-S2-C3-C4 97°; S2-C3-C4-C5 -58°; C3-C4-C7-C8 -53°; N9-C10-N11-O12 -63°; C10-N11-O12-H32 -125° | 0.006
- 5: C1-S2-C3-C4 -179°; S2-C3-C4-C5 -56°; C3-C4-C7-C8 -74°; N9-C10-N11-O12 -53°; C10-N11-O12-H32 41°; hydrogen bond O12-H···N9 2.11 Å | 0.026

## CSCC(C)(C)[C@H]1CNC[C@](C)(CO)C1

- 1: C1-S2-C3-C4 171°; S2-C3-C4-C5 -64°; C3-C4-C7-C8 -84°; C10-C11-C13-O14 -59°; C11-C13-O14-H38 35°; C4 on C7 equatorial; C12 on C11 equatorial; C13 on C11 axial; hydrogen bond O14-H···N9 1.95 Å | 0.000
- 2: C1-S2-C3-C4 -175°; S2-C3-C4-C5 63°; C3-C4-C7-C8 174°; C10-C11-C13-O14 54°; C11-C13-O14-H38 -84°; C4 on C7 equatorial; C12 on C11 equatorial; C13 on C11 axial | 0.107
- 3: C1-S2-C3-C4 -96°; S2-C3-C4-C5 56°; C3-C4-C7-C8 166°; C10-C11-C13-O14 -174°; C11-C13-O14-H38 83°; C4 on C7 equatorial; C12 on C11 equatorial; C13 on C11 axial | 0.113
- 4: C1-S2-C3-C4 -96°; S2-C3-C4-C5 161°; C3-C4-C7-C8 55°; C10-C11-C13-O14 53°; C11-C13-O14-H38 -81°; C4 on C7 equatorial; C12 on C11 equatorial; C13 on C11 axial | 0.158
- 5: C1-S2-C3-C4 -99°; S2-C3-C4-C5 162°; C3-C4-C7-C8 51°; C10-C11-C13-O14 65°; C11-C13-O14-H38 -161°; C4 on C7 equatorial; C12 on C11 equatorial; C13 on C11 axial | 0.175

## CSCC(C)(C)CS[C@H]1Cc2[nH]ncc2O1

- 1: C1-S2-C3-C4 171°; S2-C3-C4-C5 178°; C3-C4-C7-S8 -64°; C4-C7-S8-C9 91°; C7-S8-C9-C10 143° | 0.000
- 2: C1-S2-C3-C4 -95°; S2-C3-C4-C5 -64°; C3-C4-C7-S8 175°; C4-C7-S8-C9 172°; C7-S8-C9-C10 -61° | 0.030
- 3: C1-S2-C3-C4 173°; S2-C3-C4-C5 -179°; C3-C4-C7-S8 -60°; C4-C7-S8-C9 159°; C7-S8-C9-C10 -61° | 0.039
- 4: C1-S2-C3-C4 164°; S2-C3-C4-C5 178°; C3-C4-C7-S8 -56°; C4-C7-S8-C9 -96°; C7-S8-C9-C10 -173° | 0.044
- 5: C1-S2-C3-C4 94°; S2-C3-C4-C5 -177°; C3-C4-C7-S8 -175°; C4-C7-S8-C9 -170°; C7-S8-C9-C10 -61° | 0.055